Computed enthalpies of homolysis (isolated molecules, 298.15 K, some bonds left out, from a machine-learned potential, ±2 kJ/mol):

CC(C)(C)c1ncsn1:

bond: radicals formed, enthalpy of homolysis (kJ/mol)
- C-C: [CH3] (methyl radical) + C[C](C)c1ncsn1, 320.6
- C-H: [CH2]C(C)(C)c1ncsn1 + [H] (hydrogen atom), 429.8
- C-C: C[C](C)C (tert-butyl radical) + [c]1ncsn1, 437.9
- C-H: CC(C)(C)c1n[c]sn1 + [H] (hydrogen atom), 468.8

CC(C)(C)c1nnco1:

- C-C: [CH3] (methyl radical) + C[C](C)c1nnco1, 320.3
- C-H: [CH2]C(C)(C)c1nnco1 + [H] (hydrogen atom), 432.1
- C-C: C[C](C)C (tert-butyl radical) + [c]1nnco1, 473.2
- C-H: CC(C)(C)c1nn[c]o1 + [H] (hydrogen atom), 503.4

CC(C)(C)c1nnno1:

- C-C: [CH3] (methyl radical) + C[C](C)c1nnno1, 324.6
- C-H: [CH2]C(C)(C)c1nnno1 + [H] (hydrogen atom), 432.4

CC(C)(C)n1ccnn1:

- C-C: [CH3] (methyl radical) + C[C](C)n1ccnn1, 348.6
- C-N: C[C](C)C (tert-butyl radical) + C1=CN=N[N]1, 400.3
- C-H: [CH2]C(C)(C)n1ccnn1 + [H] (hydrogen atom), 431.0
- C-H: CC(C)(C)n1c[c]nn1 + [H] (hydrogen atom), 498.9
- C-H: CC(C)(C)n1[c]cnn1 + [H] (hydrogen atom), 501.9

CC(C)(C)n1cncn1:

- C-C: [CH3] (methyl radical) + C[C](C)n1cncn1, 350.9
- C-N: C[C](C)C (tert-butyl radical) + C1=NC=N[N]1, 404.5
- C-H: [CH2]C(C)(C)n1cncn1 + [H] (hydrogen atom), 432.0
- C-H: CC(C)(C)n1[c]ncn1 + [H] (hydrogen atom), 491.6
- C-H: CC(C)(C)n1cn[c]n1 + [H] (hydrogen atom), 494.5

CC(C)(C)n1cnnn1:

- C-C: [CH3] (methyl radical) + C[C](C)n1cnnn1, 353.3
- C-N: C[C](C)C (tert-butyl radical) + C1=NN=N[N]1, 417.2
- C-H: [CH2]C(C)(C)n1cnnn1 + [H] (hydrogen atom), 432.6
- C-H: CC(C)(C)n1[c]nnn1 + [H] (hydrogen atom), 502.2